## (CaO)3 clusters by shape (±0.4 kcal/mol), computed

| shape | neighbours per atom | length × width × height (Å) | energy above the lowest (kcal/mol) |
| --- | --- | --- | --- |
| flat ring | 2.0 | 4.1 × 3.6 × 0.0 | 0.0 |
| flat sheet | 2.3 | 4.2 × 2.4 × 0.0 | 1.3 |
| chain | 1.7 | 9.7 × 1.1 × 0.2 | 82.7 |

Lowest (Å):
O 1.302 0.164 -2.374
Ca 1.533 -0.765 1.605
O 1.916 -2.177 0.172
Ca 1.812 -1.742 -1.827
O 1.032 1.123 0.987
Ca 0.903 1.624 -0.995

## (ZnO)16 clusters by shape (±1.7 kJ/mol)

| shape | neighbours per atom | length × width × height (Å) | energy above the lowest of the shapes tried (kJ/mol) |
| --- | --- | --- | --- |
| block of 2 × 4 × 4 atoms | 4.0 | 6.2 × 6.2 × 2.3 | 299 |
| hollow cage | 3.0 | 6.5 × 6.0 × 6.0 | 0 |
| stack of 4 rings of 8 atoms | 3.5 | 6.0 × 5.0 × 5.0 | 172 |

Lowest (Å):
O (0.25, -0.26, 3.52); Zn (-1.58, -0.18, 2.94); Zn (0.40, 1.56, 2.93); O (-1.50, 1.72, 2.71); Zn (1.34, -1.50, 2.61); O (-2.56, -1.45, 1.96); Zn (-1.34, -2.75, 1.35); O (0.50, -2.99, 1.82); O (1.78, 2.37, 1.95); O (2.92, -0.85, 1.81); Zn (2.90, 1.00, 1.32); Zn (-2.07, 2.36, 1.03); Zn (0.98, 3.17, 0.44); O (-0.88, 3.44, 0.05); Zn (-3.26, -0.58, 0.45); O (-3.29, 1.30, 0.06); O (-1.04, -3.35, -0.45); O (-3.08, -1.04, -1.40); Zn (-1.65, -2.20, -1.81); Zn (0.83, -3.23, -0.05); Zn (3.11, -1.23, -0.06); O (2.22, -2.52, -1.10); O (3.46, 0.61, -0.47); O (1.41, 2.92, -1.42); Zn (2.39, 1.36, -1.83); Zn (-0.48, 2.83, -1.72); Zn (-2.75, 0.82, -1.72); O (-1.44, 1.62, -2.80); O (-0.41, -1.63, -3.11); Zn (-0.24, 0.27, -3.32); Zn (1.43, -1.62, -2.55); O (1.66, 0.20, -3.12)

## (ZnO)3 clusters by shape (±1.7 kJ/mol)

shape,neighbours per atom,length × width × height (Å),energy above the lowest (kJ/mol)
flat ring,2.0,3.4 × 3.4 × 0.0,0
chain,1.7,8.0 × 1.4 × 0.2,232

Lowest (Å):
Zn 1.517 0.045 -0.037
O 0.953 1.760 -0.037
Zn -0.798 1.322 -0.004
O -2.002 -0.023 0.023
Zn -0.745 -1.319 0.007
O 1.021 -1.691 -0.019